Heats of reaction, calculated (isolated molecules, 298.15 K, ±3 kJ/mol)

{"reaction": "CC(=O)C1OC(=O)C(C(C)(C)C)C1Cl + Cl -> CC(=O)C1CC(C(C)(C)C)C(=O)O1 + ClCl", "type": "reverse of the chlorination of a saturated carbon", "delta_h_kj_per_mol": 112}